Conformers, calculated (isolated molecules, atoms numbered as in the SMILES, hydrogens last, from a machine-learned potential, ±0.4 kJ/mol)

CC(=O)[C@]1(CBr)[C@H](Cl)C[C@H]1C#CSc1ncc2snnc2n1:

conformer	shape	ΔE (kJ/mol)
1	C1-C2-C4-C5 37°; C2-C4-C5-Br6 62°; C12-S13-C14-N15 176°	0.0
2	C1-C2-C4-C5 38°; C2-C4-C5-Br6 60°; C12-S13-C14-N15 -7°	8.5
3	C1-C2-C4-C5 37°; C2-C4-C5-Br6 62°; C12-S13-C14-N15 -180°	11.8

CC(=O)[C@@]1(CBr)[C@@H](C#CSc2ncc3snnc3n2)C[C@H]1Cl:

conformer	shape	ΔE (kJ/mol)
1	C1-C2-C4-C5 -172°; C2-C4-C5-Br6 76°; C9-S10-C11-N12 -180°	0.0
2	C1-C2-C4-C5 30°; C2-C4-C5-Br6 67°; C9-S10-C11-N12 179°	2.6
3	C1-C2-C4-C5 -31°; C2-C4-C5-Br6 -66°; C9-S10-C11-N12 -3°	2.7
4	C1-C2-C4-C5 28°; C2-C4-C5-Br6 68°; C9-S10-C11-N12 8°	6.6
5	C1-C2-C4-C5 29°; C2-C4-C5-Br6 68°; C9-S10-C11-N12 -1°	7.1

C#Cc1c[nH]c2cc(OC(C)=O)ccc12:

conformer	shape	ΔE (kJ/mol)
1	C7-C8-O9-C10 54°; C8-O9-C10-C11 179°	0.0
2	C7-C8-O9-C10 115°; C8-O9-C10-C11 180°	0.9
3	C7-C8-O9-C10 -94°; C8-O9-C10-C11 0°	14.9

O=C[C@H]1CS[C@H](O)C1:

conformer	shape	ΔE (kJ/mol)
1	O1-C2-C3-C4 -2°; S5-C6-O7-H14 39°	0.0
2	O1-C2-C3-C4 120°; S5-C6-O7-H14 45°	1.9
3	O1-C2-C3-C4 -137°; S5-C6-O7-H14 53°	4.2
4	O1-C2-C3-C4 -122°; S5-C6-O7-H14 166°	12.6

O=C[C@H]1CS[C@@H](O)C1:

conformer	shape	ΔE (kJ/mol)
1	O1-C2-C3-C4 -110°; S5-C6-O7-H14 73°; hydrogen bond O7-H···O1 1.95 Å	0.0
2	O1-C2-C3-C4 19°; S5-C6-O7-H14 -30°	0.6
3	O1-C2-C3-C4 166°; S5-C6-O7-H14 -46°	7.7
4	O1-C2-C3-C4 116°; S5-C6-O7-H14 -51°	10.0
5	O1-C2-C3-C4 176°; S5-C6-O7-H14 176°	15.8

CC(C)C(=O)CCC(=O)N(C)C:

conformer	shape	ΔE (kJ/mol)
1	C1-C2-C4-O5 29°; C2-C4-C6-C7 -158°; C4-C6-C7-C8 68°; C6-C7-C8-O9 11°; C7-C8-N10-C11 9°	0.0
2	C1-C2-C4-O5 32°; C2-C4-C6-C7 -161°; C4-C6-C7-C8 63°; C6-C7-C8-O9 39°; C7-C8-N10-C11 13°	1.8
3	C1-C2-C4-O5 -135°; C2-C4-C6-C7 157°; C4-C6-C7-C8 -67°; C6-C7-C8-O9 -10°; C7-C8-N10-C11 -174°	3.6
4	C1-C2-C4-O5 -30°; C2-C4-C6-C7 172°; C4-C6-C7-C8 -178°; C6-C7-C8-O9 1°; C7-C8-N10-C11 -176°	6.8